Computed forces (±0.009 eV/Å), one bond to hydrogen stretched or pressed. Atoms in the order of the SMILES, hydrogens last

molecule                      bond     relaxed length (Å)  length (Å)  force on H, away from its neighbour (eV/Å)  energy above the relaxed shape (eV)
C#CC[C@H]1CC[C@H]1c1ccccc1    C10–H24  1.08                1.18        -2.80                                       0.17
C=C(/C=C\C(C)=O)c1ccc(OC)cc1  C4–H19   1.08                1.20        -2.75                                       0.16